**Tautomeric equilibria (computed, gas phase, 298.15 K, ±0.6 kcal/mol)**

| tautomer A | tautomer B | ΔH (A to B) (kcal/mol) | ΔG (A to B) (kcal/mol) |
| --- | --- | --- | --- |
| C#Cc1ccc2nc(C=C)[nH]c2c1 | C#Cc1ccc2[nH]c(C=C)nc2c1 | 0.2 | 0.3 |
| C#Cc1ccc2nc(C=C)[nH]c2c1 | C#Cc1ccc2c(c1)=NC(=CC)N=2 | 22.1 | 22.0 |